## Computed conformers (isolated molecules, atoms numbered as in the SMILES, hydrogens last, ±0.1 kcal/mol)

### CCc1cc(Cl)c2c(CCN[C@H]3C[C@@H](Cl)CS3)nnnc2c1

| conformer | shape | ΔE (kcal/mol) |
| --- | --- | --- |
| 1 | C1-C2-C3-C4 177°; C7-C8-C9-C10 -175°; C8-C9-C10-N11 -69°; C9-C10-N11-C12 -167°; C10-N11-C12-C13 179°; hydrogen bond N11-H···N18 2.26 Å | 0.00 |
| 2 | C1-C2-C3-C4 -75°; C7-C8-C9-C10 64°; C8-C9-C10-N11 88°; C9-C10-N11-C12 -65°; C10-N11-C12-C13 -174° | 0.60 |
| 3 | C1-C2-C3-C4 179°; C7-C8-C9-C10 -82°; C8-C9-C10-N11 173°; C9-C10-N11-C12 178°; C10-N11-C12-C13 176° | 1.23 |
| 4 | C1-C2-C3-C4 -76°; C7-C8-C9-C10 -85°; C8-C9-C10-N11 53°; C9-C10-N11-C12 -104°; C10-N11-C12-C13 167° | 1.64 |
| 5 | C1-C2-C3-C4 -75°; C7-C8-C9-C10 82°; C8-C9-C10-N11 -178°; C9-C10-N11-C12 -77°; C10-N11-C12-C13 178° | 1.85 |

### CCc1cc(Cl)nc(CCl)n1

| conformer | shape | ΔE (kcal/mol) |
| --- | --- | --- |
| 1 | C1-C2-C3-C4 107°; N7-C8-C9-Cl10 -93° | 0.00 |
| 2 | C1-C2-C3-C4 -108°; N7-C8-C9-Cl10 -86° | 0.08 |

### CCc1cc(F)c(OC(F)(F)F)c2ccccc12

| conformer | shape | ΔE (kcal/mol) |
| --- | --- | --- |
| 1 | C1-C2-C3-C4 -101°; C5-C7-O8-C9 88°; C7-O8-C9-F10 62° | 0.00 |
| 2 | C1-C2-C3-C4 -98°; C5-C7-O8-C9 -88°; C7-O8-C9-F10 179° | 0.04 |
| 3 | C1-C2-C3-C4 1°; C5-C7-O8-C9 -88°; C7-O8-C9-F10 -62° | 0.25 |

### CCc1cc(F)cc(C(=O)Oc2[nH]ccc2C(F)(F)F)c1

| conformer | shape | ΔE (kcal/mol) |
| --- | --- | --- |
| 1 | C1-C2-C3-C4 -90°; C7-C8-C9-O10 0°; C8-C9-O11-C12 -179°; C9-O11-C12-N13 -1°; C15-C16-C17-F18 -115°; hydrogen bond N13-H···O10 2.04 Å | 0.00 |
| 2 | C1-C2-C3-C4 -86°; C7-C8-C9-O10 0°; C8-C9-O11-C12 179°; C9-O11-C12-N13 2°; C15-C16-C17-F18 -128°; hydrogen bond N13-H···O10 2.04 Å | 0.01 |
| 3 | C1-C2-C3-C4 -89°; C7-C8-C9-O10 179°; C8-C9-O11-C12 -180°; C9-O11-C12-N13 0°; C15-C16-C17-F18 0°; hydrogen bond N13-H···O10 2.03 Å | 0.35 |

### CCc1cc(F)cc(C(F)F)c1

| conformer | shape | ΔE (kcal/mol) |
| --- | --- | --- |
| 1 | C1-C2-C3-C4 -89°; C7-C8-C9-F10 150° | 0.00 |
| 2 | C1-C2-C3-C4 -86°; C7-C8-C9-F10 -145° | 0.05 |

### CCc1cc(N(C)[C@H]2C[C@@H]3CCOC[C@H]3C2)ccc1C

| conformer | shape | ΔE (kcal/mol) |
| --- | --- | --- |
| 1 | C1-C2-C3-C4 -88°; C4-C5-N6-C7 -111°; C5-N6-C8-C9 58°; C9 on C10 equatorial; C16 on C15 equatorial | 0.00 |
| 2 | C1-C2-C3-C4 90°; C4-C5-N6-C7 -111°; C5-N6-C8-C9 59°; C9 on C10 equatorial; C16 on C15 equatorial | 0.13 |
| 3 | C1-C2-C3-C4 91°; C4-C5-N6-C7 2°; C5-N6-C8-C9 164°; C9 on C10 equatorial; C16 on C15 equatorial | 0.37 |
| 4 | C1-C2-C3-C4 0°; C4-C5-N6-C7 -158°; C5-N6-C8-C9 161°; C9 on C10 equatorial; C16 on C15 equatorial | 0.71 |
| 5 | C1-C2-C3-C4 -90°; C4-C5-N6-C7 -90°; C5-N6-C8-C9 -164°; C9 on C10 equatorial; C16 on C15 equatorial | 1.05 |